Reaction energies (computed, gas phase, 298.15 K, from a machine-learned potential, ±2 kJ/mol)

reaction                                                                   type                                           ΔH (kJ/mol)  Gibbs energy of reaction (kJ/mol)
CSCC=CC#N + Cl (hydrogen chloride) -> CSCCC(Cl)C#N                         addition of hydrogen chloride to the C=C bond  -31.2        13.2
CSCCCCCS + C (methane) -> CCCS + CCCSC                                     exchange of groups with methane                11.0         -2.0
O=C(S)CCCl -> C=CC(=O)S + Cl (hydrogen chloride)                           loss of hydrogen chloride                      57.7         15.7
FCCPc1ccco1 + ClCl (chlorine) -> FCCPc1ccc(Cl)o1 + Cl (hydrogen chloride)  chlorination of the aromatic ring              -113.0       -110.5